Calculated conformers of OB(O)c1cccc(/C=C/C(F)(F)F)c1 (isolated molecules, atoms numbered as in the SMILES, hydrogens last, ±0.1 kcal/mol)

conformer  shape                                                                                           relative energy (kcal/mol)
1          H16-O1-B2-O3 0°; O1-B2-O3-H17 -179°; O1-B2-C4-C5 -179°; C7-C8-C9-C10 174°; C9-C10-C11-F12 121°  0.00
2          H16-O1-B2-O3 179°; O1-B2-O3-H17 0°; O1-B2-C4-C5 -2°; C7-C8-C9-C10 -11°; C9-C10-C11-F12 120°     0.06
3          H16-O1-B2-O3 0°; O1-B2-O3-H17 180°; O1-B2-C4-C5 -1°; C7-C8-C9-C10 -13°; C9-C10-C11-F12 119°     0.19